# Conformers, calculated (isolated molecules, atoms numbered as in the SMILES, hydrogens last, ±0.4 kJ/mol)

## N#C/C=C\C=C\CN

conformer  shape                                                    energy above the lowest (kJ/mol)
1          C3-C4-C5-C6 -180°; C5-C6-C7-N8 0°; C6-C7-N8-H15 59°      0.0
2          C3-C4-C5-C6 179°; C5-C6-C7-N8 124°; C6-C7-N8-H15 -68°    0.7
3          C3-C4-C5-C6 -179°; C5-C6-C7-N8 -3°; C6-C7-N8-H15 -69°    1.6
4          C3-C4-C5-C6 -180°; C5-C6-C7-N8 -125°; C6-C7-N8-H15 178°  8.0
5          C3-C4-C5-C6 30°; C5-C6-C7-N8 7°; C6-C7-N8-H15 -173°      13.8

## N#C/C=C/C=C\F

conformer  shape             energy above the lowest (kJ/mol)
1          C3-C4-C5-C6 180°  0.0
2          C3-C4-C5-C6 -1°   8.7

## N#C/C=C\C=C/F

conformer  shape              energy above the lowest (kJ/mol)
1          C3-C4-C5-C6 -180°  0.0
2          C3-C4-C5-C6 45°    20.7

## N#C/C=C\C=C\F

conformer  shape             energy above the lowest (kJ/mol)
1          C3-C4-C5-C6 180°  0.0
2          C3-C4-C5-C6 -1°   12.3

## N#C/C=C/C=C\N

conformer  shape                                energy above the lowest (kJ/mol)
1          C3-C4-C5-C6 179°; C5-C6-N7-H12 -20°  0.0
2          C3-C4-C5-C6 25°; C5-C6-N7-H12 22°    6.3

## N#C/C=C\C=C/N

conformer  shape                                                                energy above the lowest (kJ/mol)
1          C3-C4-C5-C6 179°; C5-C6-N7-H12 -161°                                 0.0
2          C3-C4-C5-C6 30°; C5-C6-N7-H12 -174°; hydrogen bond N7-H···N1 2.21 Å  6.0